Calculated positions (Å) and forces (eV/Å, ±0.009), distorted molecules. Atoms in the order of the SMILES, hydrogens last

## C=CO[C@H](/C=C/[C@@H]1CO1)c1ccccc1

Energy above the relaxed shape: 2.905 eV

29
positions, forces
C -1.879 -0.692 -2.859 -0.017 0.030 0.009
C -2.077 0.400 -2.119 0.009 -0.016 0.006
O -1.646 0.651 -0.857 -0.004 -0.020 0.000
C -0.949 -0.393 -0.195 0.019 0.001 -0.013
C -0.886 -0.064 1.266 -0.037 0.046 0.028
C -1.386 1.036 1.823 0.004 -0.016 -0.045
C -1.249 1.328 3.266 -0.031 0.016 -0.001
C 0.054 1.646 3.861 0.029 -0.001 -0.006
O -0.554 0.368 4.054 0.009 -0.020 0.019
C 0.454 -0.581 -0.738 -0.153 -0.006 0.053
C 1.009 -1.853 -0.819 -1.202 -1.018 0.498
C 2.316 -2.025 -1.263 -5.063 -5.079 2.294
C 2.769 -0.882 -1.531 14.469 -1.719 -5.023
C 2.518 0.354 -1.558 -4.086 6.151 0.884
C 1.216 0.525 -1.105 -0.928 1.289 0.222
H -1.293 -1.536 -2.536 0.005 -0.012 0.007
H -2.315 -0.720 -3.844 -0.002 -0.001 -0.005
H -2.645 1.242 -2.487 0.001 0.002 -0.006
H -1.505 -1.328 -0.328 0.010 0.003 -0.006
H -0.367 -0.786 1.885 -0.002 -0.004 -0.007
H -1.915 1.764 1.221 0.015 -0.017 0.015
H -2.127 1.741 3.752 -0.006 -0.001 0.000
H 0.924 1.639 3.215 -0.006 0.004 0.007
H 0.108 2.265 4.747 0.002 0.007 0.006
H 0.415 -2.715 -0.540 -0.198 0.016 0.070
H 2.739 -3.018 -1.325 0.363 0.418 -0.166
H 4.086 -1.050 -1.990 -3.274 0.415 1.143
H 3.102 1.216 -1.849 0.280 -0.519 -0.054
H 0.782 1.512 -1.041 -0.203 0.050 0.070

## C#CC[C@H](Cl)CC#N

Energy above the relaxed shape: 0.195 eV

14
positions, forces
C -2.256 -0.603 1.272 1.555 1.233 -2.432
C -1.632 -0.131 0.324 -1.665 -1.341 2.259
C -0.859 0.376 -0.782 -0.311 1.620 0.275
C 0.482 -0.260 -0.892 1.015 -1.368 -0.985
Cl 0.265 -2.012 -1.380 0.084 0.445 0.187
C 1.349 -0.253 0.367 -0.262 1.443 -0.561
C 1.635 1.181 0.679 -0.616 -4.163 -0.456
N 1.857 2.260 0.924 0.615 3.289 0.634
H -2.844 -0.987 2.043 -0.402 -0.295 0.643
H -0.698 1.466 -0.583 -0.069 -0.641 -0.333
H -1.420 0.288 -1.714 0.169 -0.040 0.055
H 1.029 0.162 -1.741 -0.101 0.036 0.287
H 2.284 -0.772 0.193 0.016 -0.088 0.012
H 0.790 -0.708 1.167 -0.028 -0.132 0.416

## COC(=O)CC[C@H](Cl)C(F)F

Energy above the relaxed shape: 10.111 eV

20
positions, forces
C -3.083 1.633 -0.875 5.163 11.502 -0.631
O -1.602 1.571 -1.414 -2.149 -4.508 3.518
C -0.988 0.501 -0.501 -2.570 2.255 -0.197
O -1.538 0.108 0.545 2.076 1.091 -3.800
C 0.299 0.198 -1.228 -3.552 -4.029 3.085
C 1.001 -0.856 -0.526 -3.571 -4.115 6.375
C 1.387 -0.522 1.018 1.401 3.313 -4.515
Cl 2.717 0.865 0.832 -0.934 -0.974 0.369
C 2.049 -1.723 1.706 23.589 26.723 -5.435
F 3.285 -2.110 0.963 -2.060 0.016 0.578
F 1.333 -2.438 1.813 -24.825 -28.581 3.637
H -2.815 2.339 0.096 -1.349 -2.393 -1.862
H -3.776 0.923 -0.692 -1.496 -2.880 -0.178
H -3.356 2.753 -1.621 -0.106 -4.031 1.873
H 0.910 0.939 -1.144 3.285 5.278 -0.087
H 0.091 -0.068 -2.188 -0.638 -0.375 -2.657
H 1.813 -1.249 -0.954 3.107 -1.251 -1.837
H 0.242 -2.002 -0.211 1.773 3.359 -1.489
H 0.564 0.073 1.480 0.725 -1.315 0.293
H 2.431 -1.325 2.561 2.131 0.915 2.961

## CN(C)[C@H](c1ccccc1)C1CCC1

Energy above the relaxed shape: 8.197 eV

33
positions, forces
C 0.972 -2.532 -0.920 -1.684 -0.302 -4.305
N 0.498 -1.113 -1.358 2.151 -2.336 2.962
C -0.257 -1.221 -2.509 -6.052 1.056 0.002
C -0.141 -0.486 -0.186 -3.428 0.022 -1.715
C -0.535 1.042 -0.543 20.124 -9.351 -1.718
C 0.711 1.672 -0.957 -7.268 6.657 -0.292
C 0.431 3.150 -1.295 5.671 -8.253 1.378
C -0.691 3.654 -0.934 -8.732 2.047 -0.010
C -1.980 2.930 -0.643 11.377 -4.990 -0.953
C -1.614 1.434 -0.392 -19.005 10.860 1.665
C 0.714 -0.615 1.059 -4.252 -1.336 0.783
C 0.287 0.162 2.237 -7.547 4.663 0.159
C 0.485 -0.855 3.208 5.177 -1.971 2.267
C 0.555 -1.834 2.076 -0.147 -1.565 -1.702
H 1.422 -2.938 -2.026 -1.080 0.569 3.416
H 0.001 -3.124 -0.639 1.786 0.716 -0.521
H 1.700 -2.605 -0.126 0.155 0.425 -0.141
H -0.646 -0.232 -2.792 0.569 -0.065 -0.117
H 0.101 -1.697 -3.357 1.544 -0.868 -1.168
H -1.473 -1.767 -2.472 2.940 0.760 0.717
H -1.251 -0.970 -0.105 2.314 0.473 0.519
H 1.567 1.228 -1.187 3.284 -2.041 -0.654
H 1.306 3.661 -1.512 1.071 1.459 -0.826
H -0.801 4.664 -1.265 -0.350 0.975 0.526
H -2.801 3.374 -0.435 -5.435 2.711 1.215
H -2.535 0.943 -0.075 0.674 -0.812 0.008
H 1.673 -0.362 0.895 3.623 0.287 -0.991
H -1.022 0.204 2.329 2.880 -0.266 -1.172
H 0.330 1.250 2.362 1.202 -0.198 0.079
H 1.532 -0.804 3.620 -0.595 0.084 -0.072
H -0.087 -1.129 4.045 -1.356 0.287 0.765
H -0.387 -2.418 2.048 0.435 0.475 -0.737
H 1.392 -2.521 1.963 -0.046 -0.172 0.631